## Bonds broken and formed (computed, gas phase, 298.15 K, bond dissociation enthalpies in kJ/mol, ±2 kJ/mol)

CC(=O)CNC(=O)COC(C)=O + N → CC(=O)ON + CC(=O)CNC(C)=O: ΔH 151 kJ/mol
  broken: O-C in CC(=O)CNC(=O)COC(C)=O 352, N-H in N 449
  formed: O-N in CC(=O)ON 238, C-H in CC(=O)CNC(C)=O 412